Bonds broken and formed, calculated (gas phase, 298.15 K, bond dissociation enthalpies in kJ/mol, machine-learned potential, ±2 kJ/mol)

Cc1ccc(Br)nc1 + hydrogen chloride (Cl) -> chloromethane (CCl) + 2-bromopyridine (Brc1ccccn1): ΔH 42 kJ/mol
  broken: C-C in Cc1ccc(Br)nc1 439, Cl-H in hydrogen chloride (Cl) 431
  formed: C-Cl in chloromethane (CCl) 350, C-H in 2-bromopyridine (Brc1ccccn1) 478

Cc1ccc(C=O)nc1 + ammonia (N) -> methylamine (CN) + 2-formylpyridine (O=Cc1ccccn1): ΔH 60 kJ/mol
  broken: C-C in Cc1ccc(C=O)nc1 438, N-H in ammonia (N) 449
  formed: C-N in methylamine (CN) 352, C-H in 2-formylpyridine (O=Cc1ccccn1) 475